Enthalpies of isomers, calculated (isolated molecules, 298.15 K):

C11H12F3NO2 (±3 kJ/mol):

{"isomer": "CC(=O)N[C@H](O)Cc1ccc(C(F)(F)F)cc1", "enthalpy_above_the_lowest_of_these_kj_per_mol": 0.0}
{"isomer": "Nc1cc(O)c2c(c1)CCC[C@H]2OC(F)(F)F", "enthalpy_above_the_lowest_of_these_kj_per_mol": 20.8}
{"isomer": "Cc1ccc(COC(=N)COC(F)(F)F)cc1", "enthalpy_above_the_lowest_of_these_kj_per_mol": 106.1}
{"isomer": "CN(/C=C/OC(F)(F)F)COc1ccccc1", "enthalpy_above_the_lowest_of_these_kj_per_mol": 212.5}
{"isomer": "COCC[C@H](N=O)c1ccc(C(F)(F)F)cc1", "enthalpy_above_the_lowest_of_these_kj_per_mol": 337.9}

C11H10BrF3O2 (±3 kJ/mol):

{"isomer": "O=C(O)CC[C@H](Br)c1ccc(C(F)(F)F)cc1", "enthalpy_above_the_lowest_of_these_kj_per_mol": 0.0}
{"isomer": "CC(=O)O[C@H](Br)Cc1ccc(C(F)(F)F)cc1", "enthalpy_above_the_lowest_of_these_kj_per_mol": 34.3}

C5H10N2O2 (±1.7 kJ/mol):

{"isomer": "N#C[C@](N)(CO)CCO", "enthalpy_above_the_lowest_of_these_kj_per_mol": 0.0}
{"isomer": "CN(C)CC(O)(O)C#N", "enthalpy_above_the_lowest_of_these_kj_per_mol": 26.8}
{"isomer": "COC[C@](N)(C#N)OC", "enthalpy_above_the_lowest_of_these_kj_per_mol": 85.9}
{"isomer": "N[C@H](CC1CC1)[N+](=O)[O-]", "enthalpy_above_the_lowest_of_these_kj_per_mol": 266.2}

C3H6N2O2 (±0.7 kJ/mol):

{"isomer": "N[C@H]1C(=O)N[C@H]1O", "enthalpy_above_the_lowest_of_these_kj_per_mol": 0.0}
{"isomer": "N[C@H]1C(=O)N[C@@H]1O", "enthalpy_above_the_lowest_of_these_kj_per_mol": 14.5}